# Electron affinities of radicals (computed, gas phase, 298.15 K, from a machine-learned potential, ±0.4 kcal/mol)

| radical | anion | electron affinity (kcal/mol) |
| --- | --- | --- |
| CC[CH]C(=O)F | CC[CH-]C(=O)F | 46.7 |
| C=C[CH]C(=O)F | C=C[CH-]C(=O)F | 50.0 |